Reaction energies (computed, isolated molecules, 298.15 K, ±1.8 to 5 kJ/mol)

{"reaction": "CC(=O)OC(=O)CCC(=O)S(C)(=O)=O + ClCl ⇌ CC(=O)OC(=O)C(Cl)CC(=O)S(C)(=O)=O + Cl", "type": "chlorination of a saturated carbon", "heat_of_reaction_kj_per_mol": -102}
{"reaction": "CC(=O)OC(=O)CCC(=O)S(C)(=O)=O + C ⇌ CC(=O)S(C)(=O)=O + CCC(=O)OC(C)=O", "type": "exchange of groups with methane", "heat_of_reaction_kj_per_mol": 11}
{"reaction": "CC(=O)OC(=O)CCC(=O)S(C)(=O)=O + C ⇌ CC(=O)OC(C)=O + CCC(=O)S(C)(=O)=O", "type": "exchange of groups with methane", "heat_of_reaction_kj_per_mol": 10}
{"reaction": "CC(=O)OC(=O)CCC(=O)S(C)(=O)=O + O ⇌ CC(=O)O + CS(=O)(=O)C(=O)CCC(=O)O", "type": "hydrolysis of the C(=O)-O bond", "heat_of_reaction_kj_per_mol": -44}
{"reaction": "CC(=O)OC(=O)CCC(=O)S(C)(=O)=O + ClCl ⇌ CC(=O)OC(=O)CCC(=O)S(=O)(=O)CCl + Cl", "type": "chlorination of a saturated carbon", "heat_of_reaction_kj_per_mol": -88}
{"reaction": "CC#CC=NO + C ⇌ C=NO + CC#CC", "type": "exchange of groups with methane", "heat_of_reaction_kj_per_mol": 23}
{"reaction": "CC#CC=NO + [H][H] ⇌ CC#CCNO", "type": "hydrogenation of the C=N bond", "heat_of_reaction_kj_per_mol": -53}
{"reaction": "CC#CC=NO + C ⇌ C#CC + CC=NO", "type": "exchange of groups with methane", "heat_of_reaction_kj_per_mol": 19}
{"reaction": "CC#CC=NO + ClCl ⇌ ON=CC#CCCl + Cl", "type": "chlorination of a saturated carbon", "heat_of_reaction_kj_per_mol": -97}
{"reaction": "CC#CC=NO + [H][H] ⇌ CC=CC=NO", "type": "hydrogenation of the C#C bond to C=C", "heat_of_reaction_kj_per_mol": -180}
{"reaction": "CCCC(=N)N + C ⇌ CCCC + N=CN", "type": "exchange of groups with methane", "heat_of_reaction_kj_per_mol": 30}
{"reaction": "CCCC(=N)N + ClCl ⇌ CC(Cl)CC(=N)N + Cl", "type": "chlorination of a saturated carbon", "heat_of_reaction_kj_per_mol": -131}
{"reaction": "CCCC(=N)N + C ⇌ CC + CCC(=N)N", "type": "exchange of groups with methane", "heat_of_reaction_kj_per_mol": 13}
{"reaction": "CCCC(=N)N + [H][H] ⇌ CCCC(N)N", "type": "hydrogenation of the C=N bond", "heat_of_reaction_kj_per_mol": -49}
{"reaction": "CCCC(=N)N + ClCl ⇌ N=C(N)CCCCl + Cl", "type": "chlorination of a saturated carbon", "heat_of_reaction_kj_per_mol": -123}
{"reaction": "NS(=O)(=O)c1cccc(OC(=O)C=Cc2nc[nH]n2)c1 + O ⇌ NS(=O)(=O)c1cccc(OC(=O)C(O)Cc2nc[nH]n2)c1", "type": "addition of water to the C=C bond", "heat_of_reaction_kj_per_mol": -26}
{"reaction": "NS(=O)(=O)c1cccc(OC(=O)C=Cc2nc[nH]n2)c1 + Cl ⇌ NS(=O)(=O)c1cccc(OC(=O)C(Cl)Cc2nc[nH]n2)c1", "type": "addition of hydrogen chloride to the C=C bond", "heat_of_reaction_kj_per_mol": -48}
{"reaction": "NS(=O)(=O)c1cccc(OC(=O)C=Cc2nc[nH]n2)c1 + Br ⇌ NS(=O)(=O)c1cccc(OC(=O)CC(Br)c2nc[nH]n2)c1", "type": "addition of hydrogen bromide to the C=C bond", "heat_of_reaction_kj_per_mol": -61}
{"reaction": "NS(=O)(=O)c1cccc(OC(=O)C=Cc2nc[nH]n2)c1 + C=CC=C ⇌ NS(=O)(=O)c1cccc(OC(=O)C2CC=CCC2c2nc[nH]n2)c1", "type": "Diels-Alder reaction with 1,3-butadiene", "heat_of_reaction_kj_per_mol": -167}
{"reaction": "NS(=O)(=O)c1cccc(OC(=O)C=Cc2nc[nH]n2)c1 + Br ⇌ NS(=O)(=O)c1cccc(OC(=O)C(Br)Cc2nc[nH]n2)c1", "type": "addition of hydrogen bromide to the C=C bond", "heat_of_reaction_kj_per_mol": -58}
{"reaction": "NS(=O)(=O)c1cccc(OC(=O)C=Cc2nc[nH]n2)c1 + O ⇌ NS(=O)(=O)c1cccc(O)c1 + O=C(O)C=Cc1nc[nH]n1", "type": "hydrolysis of the C(=O)-O bond", "heat_of_reaction_kj_per_mol": -8}
{"reaction": "NS(=O)(=O)c1cccc(OC(=O)C=Cc2nc[nH]n2)c1 + [H][H] ⇌ NS(=O)(=O)c1cccc(OC(=O)CCc2nc[nH]n2)c1", "type": "hydrogenation of the C=C bond", "heat_of_reaction_kj_per_mol": -122}
{"reaction": "COC(=O)c1nc2ccc(Cl)cc2[nH]1 + C ⇌ COC=O + Cc1nc2ccc(Cl)cc2[nH]1", "type": "exchange of groups with methane", "heat_of_reaction_kj_per_mol": 22}
{"reaction": "COC(=O)c1nc2ccc(Cl)cc2[nH]1 + ClCl ⇌ COC(=O)c1nc2cc(Cl)c(Cl)cc2[nH]1 + Cl", "type": "chlorination of the aromatic ring", "heat_of_reaction_kj_per_mol": -110}
{"reaction": "COC(=O)c1nc2ccc(Cl)cc2[nH]1 + ClCl ⇌ COC(=O)c1nc2c(Cl)cc(Cl)cc2[nH]1 + Cl", "type": "chlorination of the aromatic ring", "heat_of_reaction_kj_per_mol": -114}
{"reaction": "COC(=O)c1nc2ccc(Cl)cc2[nH]1 + O[N+](=O)[O-] ⇌ COC(=O)c1nc2ccc(Cl)c([N+](=O)[O-])c2[nH]1 + O", "type": "nitration of the aromatic ring with nitric acid", "heat_of_reaction_kj_per_mol": -101}
{"reaction": "COC(=O)c1nc2ccc(Cl)cc2[nH]1 + ClCl ⇌ O=C(OCCl)c1nc2ccc(Cl)cc2[nH]1 + Cl", "type": "chlorination of a saturated carbon", "heat_of_reaction_kj_per_mol": -114}
{"reaction": "COC(=O)c1nc2ccc(Cl)cc2[nH]1 + O[N+](=O)[O-] ⇌ COC(=O)c1nc2cc([N+](=O)[O-])c(Cl)cc2[nH]1 + O", "type": "nitration of the aromatic ring with nitric acid", "heat_of_reaction_kj_per_mol": -95}
{"reaction": "COC(=O)c1nc2ccc(Cl)cc2[nH]1 + O ⇌ CO + O=C(O)c1nc2ccc(Cl)cc2[nH]1", "type": "hydrolysis of the C(=O)-O bond", "heat_of_reaction_kj_per_mol": 14}
{"reaction": "O=C1OC(Br)CC1O + ClCl ⇌ O=C1OC(Cl)(Br)CC1O + Cl", "type": "chlorination of a saturated carbon", "heat_of_reaction_kj_per_mol": -105}
{"reaction": "O=C1OC(Br)CC1O ⇌ O=C1C=CC(Br)O1 + O", "type": "loss of water", "heat_of_reaction_kj_per_mol": 31}
{"reaction": "O=C1OC(Br)CC1O ⇌ O=C1OC=CC1O + Br", "type": "loss of hydrogen bromide", "heat_of_reaction_kj_per_mol": 79}
{"reaction": "O=C1OC(Br)CC1O + N ⇌ NC1CC(O)C(=O)O1 + Br", "type": "exchange of bromine for amino", "heat_of_reaction_kj_per_mol": -18}
{"reaction": "O=C1OC(Br)CC1O + Cl ⇌ O=C1OC(Cl)CC1O + Br", "type": "exchange of bromine for chlorine", "heat_of_reaction_kj_per_mol": 5}
{"reaction": "O=C1OC(Br)CC1O + ClCl ⇌ O=C1OC(Br)C(Cl)C1O + Cl", "type": "chlorination of a saturated carbon", "heat_of_reaction_kj_per_mol": -103}
{"reaction": "O=C1OC(Br)CC1O ⇌ O=C1CC(Br)OC1=O + [H][H]", "type": "loss of hydrogen from the alcohol", "heat_of_reaction_kj_per_mol": 102}
{"reaction": "C=CC(N)OCC=COC + O ⇌ COC=CCOC(N)C(C)O", "type": "addition of water to the C=C bond", "heat_of_reaction_kj_per_mol": -56}
{"reaction": "C=CC(N)OCC=COC + BrBr ⇌ C=CC(N)OCC(Br)C(Br)OC", "type": "addition of bromine to the C=C bond", "heat_of_reaction_kj_per_mol": -123}
{"reaction": "C=CC(N)OCC=COC + Cl ⇌ COC=CCOC(N)C(C)Cl", "type": "addition of hydrogen chloride to the C=C bond", "heat_of_reaction_kj_per_mol": -76}
{"reaction": "C=CC(N)OCC=COC + C ⇌ C=CC + COC=CCOCN", "type": "exchange of groups with methane", "heat_of_reaction_kj_per_mol": 21}
{"reaction": "C=CC(N)OCC=COC + C ⇌ C=CC(N)OCC + C=COC", "type": "exchange of groups with methane", "heat_of_reaction_kj_per_mol": 12}
{"reaction": "C=CC(N)OCC=COC + Br ⇌ COC=CCOC(N)C(C)Br", "type": "addition of hydrogen bromide to the C=C bond", "heat_of_reaction_kj_per_mol": -83}
{"reaction": "C=CC(N)OCC=COC + ClCl ⇌ C=CC(N)OC(Cl)C=COC + Cl", "type": "chlorination of a saturated carbon", "heat_of_reaction_kj_per_mol": -136}
{"reaction": "C=CC(N)OCC=COC + C=CC=C ⇌ COC=CCOC(N)C1CC=CCC1", "type": "Diels-Alder reaction with 1,3-butadiene", "heat_of_reaction_kj_per_mol": -170}
{"reaction": "C=CCCC(C=C)c1ccc(C#N)cc1 + C ⇌ C=C + C=CCCC(C)c1ccc(C#N)cc1", "type": "exchange of groups with methane", "heat_of_reaction_kj_per_mol": 21}
{"reaction": "C=CCCC(C=C)c1ccc(C#N)cc1 + C=CC=C ⇌ C=CCCC(c1ccc(C#N)cc1)C1CC=CCC1", "type": "Diels-Alder reaction with 1,3-butadiene", "heat_of_reaction_kj_per_mol": -163}
{"reaction": "C=CCCC(C=C)c1ccc(C#N)cc1 + Br ⇌ C=CC(CCCCBr)c1ccc(C#N)cc1", "type": "addition of hydrogen bromide to the C=C bond", "heat_of_reaction_kj_per_mol": -67}
{"reaction": "C=CCCC(C=C)c1ccc(C#N)cc1 + [H][H] ⇌ C=CC(CCCC)c1ccc(C#N)cc1", "type": "hydrogenation of the C=C bond", "heat_of_reaction_kj_per_mol": -124}
{"reaction": "C=CCCC(C=C)c1ccc(C#N)cc1 + [H][H] ⇌ C=CCCC(CC)c1ccc(C#N)cc1", "type": "hydrogenation of the C=C bond", "heat_of_reaction_kj_per_mol": -127}
{"reaction": "C=CCCC(C=C)c1ccc(C#N)cc1 + O[N+](=O)[O-] ⇌ C=CCCC(C=C)c1ccc(C#N)c([N+](=O)[O-])c1 + O", "type": "nitration of the aromatic ring with nitric acid", "heat_of_reaction_kj_per_mol": -100}
{"reaction": "C=CCCC(C=C)c1ccc(C#N)cc1 + BrBr ⇌ C=CCCC(c1ccc(C#N)cc1)C(Br)CBr", "type": "addition of bromine to the C=C bond", "heat_of_reaction_kj_per_mol": -121}
{"reaction": "C=CCCC(C=C)c1ccc(C#N)cc1 + O[N+](=O)[O-] ⇌ C=CCCC(C=C)c1ccc(C#N)cc1[N+](=O)[O-] + O", "type": "nitration of the aromatic ring with nitric acid", "heat_of_reaction_kj_per_mol": -101}